Computed bond dissociation enthalpies (gas phase, 298.15 K, some bonds left out, from a machine-learned potential, ±0.6 kcal/mol)

CN(CCc1ccccc1)[N+](=O)[O-]:

bond	radicals formed	bond dissociation enthalpy (kcal/mol)
N-N	C[N]CCc1ccccc1 + O=[N+][O-]	48.6
C-C	[CH2]N(C)[N+](=O)[O-] + benzyl radical ([CH2]c1ccccc1)	71.8
C-N	methyl radical ([CH3]) + O=[N+]([O-])[N]CCc1ccccc1	85.8
C-N	C[N][N+](=O)[O-] + [CH2]Cc1ccccc1	87.2
C-H	CN(C[CH]c1ccccc1)[N+](=O)[O-] + hydrogen atom ([H])	90.5
C-H	[CH2]N(CCc1ccccc1)[N+](=O)[O-] + hydrogen atom ([H])	93.2
C-H	CN([CH]Cc1ccccc1)[N+](=O)[O-] + hydrogen atom ([H])	95.5
C-C	[CH2]CN(C)[N+](=O)[O-] + phenyl radical ([c]1ccccc1)	105.0
C-H	CN(CCc1c[c]ccc1)[N+](=O)[O-] + hydrogen atom ([H])	112.6
C-H	CN(CCc1cc[c]cc1)[N+](=O)[O-] + hydrogen atom ([H])	113.0
C-H	CN(CCc1[c]cccc1)[N+](=O)[O-] + hydrogen atom ([H])	113.3

CN(C)C1COCOC1:

bond	radicals formed	bond dissociation enthalpy (kcal/mol)
C-N	methyl radical ([CH3]) + C[N]C1COCOC1	76.8
C-N	C[N]C + [CH]1COCOC1	79.5
C-H	[CH2]N(C)C1COCOC1 + hydrogen atom ([H])	92.1
C-H	CN(C)[C]1COCOC1 + hydrogen atom ([H])	93.9
C-H	CN(C)C1CO[CH]OC1 + hydrogen atom ([H])	96.4
C-H	CN(C)C1[CH]OCOC1 + hydrogen atom ([H])	96.7

C=CN(C)C(Sc1cnon1)n1nccn1:

bond	radicals formed	bond dissociation enthalpy (kcal/mol)
C-S	C=CN(C)[CH]n1nccn1 + [S]c1cnon1	60.4
C-N	C=C[N]C + [CH](Sc1cnon1)n1nccn1	62.6
C-N	C=C[N]C(Sc1cnon1)n1nccn1 + methyl radical ([CH3])	71.3
C-H	C=CN(C)[C](Sc1cnon1)n1nccn1 + hydrogen atom ([H])	88.7
C-H	[CH2]N(C=C)C(Sc1cnon1)n1nccn1 + hydrogen atom ([H])	93.8
C-S	C=CN(C)C([S])n1nccn1 + [c]1cnon1	94.3
C-N	vinyl radical ([CH]=C) + C[N]C(Sc1cnon1)n1nccn1	98.1
C-H	C=[C]N(C)C(Sc1cnon1)n1nccn1 + hydrogen atom ([H])	109.2
C-H	[CH]=CN(C)C(Sc1cnon1)n1nccn1 + hydrogen atom ([H])	112.8
C-H	C=CN(C)C(Sc1cnon1)n1n[c]cn1 + hydrogen atom ([H])	119.9
C-H	C=CN(C)C(Sc1[c]non1)n1nccn1 + hydrogen atom ([H])	120.1

CS(=O)(=O)C1CCN(C(N)=O)C1:

bond	radicals formed	bond dissociation enthalpy (kcal/mol)
C-S	C[S](=O)=O + NC(=O)N1C[CH]CC1	70.7
C-S	methyl radical ([CH3]) + NC(=O)N1CCC([S](=O)=O)C1	72.3
C-N	CS(=O)(=O)C1CC[N]C1 + N[C]=O	88.9
C-H	CS(=O)(=O)C1[CH]N(C(N)=O)CC1 + hydrogen atom ([H])	89.5
C-H	CS(=O)(=O)C1C[CH]N(C(N)=O)C1 + hydrogen atom ([H])	91.6
C-H	CS(=O)(=O)C1[CH]CN(C(N)=O)C1 + hydrogen atom ([H])	97.3
C-N	CS(=O)(=O)C1CCN([C]=O)C1 + amino radical ([NH2])	97.7
C-H	CS(=O)(=O)[C]1CCN(C(N)=O)C1 + hydrogen atom ([H])	98.7
C-H	[CH2]S(=O)(=O)C1CCN(C(N)=O)C1 + hydrogen atom ([H])	105.4
N-H	CS(=O)(=O)C1CCN(C([NH])=O)C1 + hydrogen atom ([H])	108.7

CC(=O)Oc1ccnc(C(C)C)n1:

bond	radicals formed	bond dissociation enthalpy (kcal/mol)
C-C	C[CH]c1nccc(OC(C)=O)n1 + methyl radical ([CH3])	77.9
C-O	acetyl radical (C[C]=O) + CC(C)c1nccc([O])n1	85.3
C-H	C[C](C)c1nccc(OC(C)=O)n1 + hydrogen atom ([H])	85.7
C-C	methyl radical ([CH3]) + CC(C)c1nccc(O[C]=O)n1	92.2
C-O	CC([O])=O + CC(C)c1n[c]ccn1	97.7
C-H	[CH2]C(=O)Oc1ccnc(C(C)C)n1 + hydrogen atom ([H])	98.5
C-C	CC(=O)Oc1ccn[c]n1 + isopropyl radical (C[CH]C)	101.2
C-H	[CH2]C(C)c1nccc(OC(C)=O)n1 + hydrogen atom ([H])	102.4
C-H	CC(=O)Oc1c[c]nc(C(C)C)n1 + hydrogen atom ([H])	107.4
C-H	CC(=O)Oc1[c]cnc(C(C)C)n1 + hydrogen atom ([H])	114.8

[N-]=[N+]=NCOC(F)(F)F:

bond	radicals formed	bond dissociation enthalpy (kcal/mol)
C-N	[N]=[N+]=[N-] + [CH2]OC(F)(F)F	72.4
C-O	[CH2]N=[N+]=[N-] + [O]C(F)(F)F	89.8
C-H	[N-]=[N+]=N[CH]OC(F)(F)F + hydrogen atom ([H])	94.1
C-O	[N-]=[N+]=NC[O] + F[C](F)F	101.6
C-F	[N-]=[N+]=NCO[C](F)F + fluorine atom ([F])	127.4